# Conformers, computed (gas phase, atoms numbered as in the SMILES, hydrogens last, ±0.1 kcal/mol)

## c1[nH]nc2c1[C@@H]1CCCC[C@@H]21

{"conformer": "1", "shape": "C5 on C6 equatorial; C4 on C11 equatorial", "energy_above_the_lowest_kcal_per_mol": 0.00}
{"conformer": "2", "shape": "differs in other angles", "energy_above_the_lowest_kcal_per_mol": 3.39}

## c1[nH]nc2c1[C@@H]1CCCC[C@H]21

{"conformer": "1", "shape": "differs in other angles", "energy_above_the_lowest_kcal_per_mol": 0.00}
{"conformer": "2", "shape": "differs in other angles", "energy_above_the_lowest_kcal_per_mol": 0.74}

## C=C(c1nncnc1C(=O)N[C@@H]1CS[C@@H]2OCC[C@H]2C1)S(N)(=O)=O

{"conformer": "1", "shape": "C1-C2-C3-N4 37°; N7-C8-C9-O10 -145°; C8-C9-N11-C12 173°; C9-N11-C12-C13 -134°; C1-C2-S21-N22 77°; N11 on C12 axial; O16 on C15 equatorial; C18 on C19 equatorial; hydrogen bond N22-H···O10 1.91 Å", "energy_above_the_lowest_kcal_per_mol": 0.00}
{"conformer": "2", "shape": "C1-C2-C3-N4 -67°; N7-C8-C9-O10 148°; C8-C9-N11-C12 -174°; C9-N11-C12-C13 -165°; C1-C2-S21-N22 109°; N11 on C12 axial; O16 on C15 equatorial; C18 on C19 equatorial", "energy_above_the_lowest_kcal_per_mol": 2.18}
{"conformer": "3", "shape": "C1-C2-C3-N4 65°; N7-C8-C9-O10 -143°; C8-C9-N11-C12 172°; C9-N11-C12-C13 -133°; C1-C2-S21-N22 -109°; N11 on C12 axial; O16 on C15 equatorial; C18 on C19 equatorial", "energy_above_the_lowest_kcal_per_mol": 3.81}
{"conformer": "4", "shape": "C1-C2-C3-N4 72°; N7-C8-C9-O10 -168°; C8-C9-N11-C12 -175°; C9-N11-C12-C13 -157°; C1-C2-S21-N22 135°; N11 on C12 axial; O16 on C15 equatorial; C18 on C19 equatorial", "energy_above_the_lowest_kcal_per_mol": 4.34}
{"conformer": "5", "shape": "C1-C2-C3-N4 39°; N7-C8-C9-O10 -151°; C8-C9-N11-C12 176°; C9-N11-C12-C13 -80°; C1-C2-S21-N22 75°; hydrogen bond N22-H···O10 1.92 Å", "energy_above_the_lowest_kcal_per_mol": 5.11}

## C=C(c1nncnc1C(=O)N[C@@H]1CS[C@H]2OCC[C@@H]2C1)S(N)(=O)=O

{"conformer": "1", "shape": "C1-C2-C3-N4 -38°; N7-C8-C9-O10 148°; C8-C9-N11-C12 -175°; C9-N11-C12-C13 -169°; C1-C2-S21-N22 -77°; hydrogen bond N22-H···O10 1.90 Å", "energy_above_the_lowest_kcal_per_mol": 0.00}
{"conformer": "2", "shape": "C1-C2-C3-N4 -43°; N7-C8-C9-O10 157°; C8-C9-N11-C12 -176°; C9-N11-C12-C13 -141°; C1-C2-S21-N22 -66°; N11 on C12 equatorial; O16 on C15 equatorial; C18 on C19 equatorial; hydrogen bond N22-H···O10 2.01 Å", "energy_above_the_lowest_kcal_per_mol": 0.79}
{"conformer": "3", "shape": "C1-C2-C3-N4 -42°; N7-C8-C9-O10 154°; C8-C9-N11-C12 -178°; C9-N11-C12-C13 62°; C1-C2-S21-N22 -66°; N11 on C12 equatorial; O16 on C15 equatorial; C18 on C19 equatorial; hydrogen bond N22-H···O10 2.01 Å", "energy_above_the_lowest_kcal_per_mol": 1.75}
{"conformer": "4", "shape": "C1-C2-C3-N4 42°; N7-C8-C9-O10 -156°; C8-C9-N11-C12 180°; C9-N11-C12-C13 64°; C1-C2-S21-N22 66°; N11 on C12 equatorial; O16 on C15 equatorial; C18 on C19 equatorial; hydrogen bond N22-H···O10 2.02 Å", "energy_above_the_lowest_kcal_per_mol": 1.77}
{"conformer": "5", "shape": "C1-C2-C3-N4 73°; N7-C8-C9-O10 -155°; C8-C9-N11-C12 175°; C9-N11-C12-C13 -76°; C1-C2-S21-N22 -101°; N11 on C12 equatorial; O16 on C15 equatorial; C18 on C19 equatorial", "energy_above_the_lowest_kcal_per_mol": 2.51}

## O=CCSSCCCl

{"conformer": "1", "shape": "O1-C2-C3-S4 115°; C2-C3-S4-S5 -71°; C3-S4-S5-C6 91°; S4-S5-C6-C7 67°; S5-C6-C7-Cl8 -180°", "energy_above_the_lowest_kcal_per_mol": 0.00}
{"conformer": "2", "shape": "O1-C2-C3-S4 126°; C2-C3-S4-S5 -60°; C3-S4-S5-C6 -84°; S4-S5-C6-C7 -70°; S5-C6-C7-Cl8 179°", "energy_above_the_lowest_kcal_per_mol": 0.21}
{"conformer": "3", "shape": "O1-C2-C3-S4 112°; C2-C3-S4-S5 -75°; C3-S4-S5-C6 89°; S4-S5-C6-C7 57°; S5-C6-C7-Cl8 64°", "energy_above_the_lowest_kcal_per_mol": 0.86}
{"conformer": "4", "shape": "O1-C2-C3-S4 -127°; C2-C3-S4-S5 -76°; C3-S4-S5-C6 -87°; S4-S5-C6-C7 -70°; S5-C6-C7-Cl8 179°", "energy_above_the_lowest_kcal_per_mol": 1.03}
{"conformer": "5", "shape": "O1-C2-C3-S4 -127°; C2-C3-S4-S5 58°; C3-S4-S5-C6 84°; S4-S5-C6-C7 65°; S5-C6-C7-Cl8 66°", "energy_above_the_lowest_kcal_per_mol": 1.24}

## ClCCCC1CC1

{"conformer": "1", "shape": "Cl1-C2-C3-C4 -64°; C2-C3-C4-C5 -61°; C3-C4-C5-C6 160°", "energy_above_the_lowest_kcal_per_mol": 0.00}
{"conformer": "2", "shape": "Cl1-C2-C3-C4 -65°; C2-C3-C4-C5 -179°; C3-C4-C5-C6 -153°", "energy_above_the_lowest_kcal_per_mol": 0.33}
{"conformer": "3", "shape": "Cl1-C2-C3-C4 -61°; C2-C3-C4-C5 -59°; C3-C4-C5-C6 -77°", "energy_above_the_lowest_kcal_per_mol": 0.47}
{"conformer": "4", "shape": "Cl1-C2-C3-C4 65°; C2-C3-C4-C5 177°; C3-C4-C5-C6 -155°", "energy_above_the_lowest_kcal_per_mol": 0.50}
{"conformer": "5", "shape": "Cl1-C2-C3-C4 179°; C2-C3-C4-C5 -179°; C3-C4-C5-C6 -155°", "energy_above_the_lowest_kcal_per_mol": 0.63}